## Bond strengths of COCC(=O)C1CCO1, calculated (gas phase, 298.15 K, ±0.5 kcal/mol)

bond,radicals formed,bond dissociation enthalpy (kcal/mol)
C-H,COCC(=O)C1[CH]CO1 + [H] (hydrogen atom),101.4
C-H,[CH2]OCC(=O)C1CCO1 + [H] (hydrogen atom),97.0
C-H,COCC(=O)C1C[CH]O1 + [H] (hydrogen atom),96.1
C-H,CO[CH]C(=O)C1CCO1 + [H] (hydrogen atom),82.4
C-H,COCC(=O)[C]1CCO1 + [H] (hydrogen atom),82.2
C-O,[CH3] (methyl radical) + [O]CC(=O)C1CCO1,82.1
C-C,[CH2]OC + O=[C]C1CCO1,79.1
C-C,COC[C]=O + [CH]1CCO1,79.1
C-O,C[O] (methoxy radical) + [CH2]C(=O)C1CCO1,76.3